Computed enthalpies of homolysis of C#CCNC(=O)C[N+](=O)[O-] (gas phase, 298.15 K, ±0.5 kcal/mol)

bond: radicals formed | enthalpy of homolysis (kcal/mol)
C-C: [C]#C + [CH2]NC(=O)C[N+](=O)[O-] | 115.8
C-N: C#C[CH2] + [NH]C(=O)C[N+](=O)[O-] | 85.0
C-N: C#CC[NH] + O=[C]C[N+](=O)[O-] | 99.4
C-C: C#CCN[C]=O + [CH2][N+](=O)[O-] | 85.3
C-H: [C]#CCNC(=O)C[N+](=O)[O-] + [H] (hydrogen atom) | 133.6
C-H: C#C[CH]NC(=O)C[N+](=O)[O-] + [H] (hydrogen atom) | 82.6
N-H: C#CC[N]C(=O)C[N+](=O)[O-] + [H] (hydrogen atom) | 109.9
C-H: C#CCNC(=O)[CH][N+](=O)[O-] + [H] (hydrogen atom) | 95.7
C-N: C#CCNC([CH2])=O + O=[N+][O-] | 54.6